## Calculated bond dissociation enthalpy by substituent (gas phase, 298.15 K, ±0.02 eV)

substituent: molecule | product | bond dissociation enthalpy (eV)
- 2-furyl: N=C(Cc1ccc(C(F)(F)F)cc1)c1ccco1 | N=[C]c1ccco1 + [CH2]c1ccc(C(F)(F)F)cc1 | 3.422
- ethynyl: C#CC(=N)Cc1ccc(C(F)(F)F)cc1 | C#C[C]=N + [CH2]c1ccc(C(F)(F)F)cc1 | 3.227
- vinyl: C=CC(=N)Cc1ccc(C(F)(F)F)cc1 | C=C[C]=N + [CH2]c1ccc(C(F)(F)F)cc1 | 3.323
- amino: N=C(N)Cc1ccc(C(F)(F)F)cc1 | N=[C]N + [CH2]c1ccc(C(F)(F)F)cc1 | 3.371
- H: N=CCc1ccc(C(F)(F)F)cc1 | [CH]=N + [CH2]c1ccc(C(F)(F)F)cc1 | 3.331
- methoxy: COC(=N)Cc1ccc(C(F)(F)F)cc1 | CO[C]=N + [CH2]c1ccc(C(F)(F)F)cc1 | 3.582

- methoxy: COCC(CO)C1CC1 | [CH2]C(COC)C1CC1 + [OH] | 4.170
- dimethylphosphino: CP(C)CC(CO)C1CC1 | [CH2]C(CP(C)C)C1CC1 + [OH] | 4.121
- H: CC(CO)C1CC1 | [CH2]C(C)C1CC1 + [OH] | 4.118
- hydroxymethyl: OCCC(CO)C1CC1 | [CH2]C(CCO)C1CC1 + [OH] | 4.137
- hydroxy: OCC(CO)C1CC1 | [OH] + [CH2]C(CO)C1CC1 | 4.116
- difluoromethyl: OCC(CC(F)F)C1CC1 | [OH] + [CH2]C(CC(F)F)C1CC1 | 4.092
- isopropenyl: C=C(C)CC(CO)C1CC1 | [CH2]C(CC(=C)C)C1CC1 + [OH] | 4.103
- 4-pyridyl: OCC(Cc1ccncc1)C1CC1 | [OH] + [CH2]C(Cc1ccncc1)C1CC1 | 4.120

- vinyl: C=Cc1ccn[nH]1 | C=Cc1[c]cn[nH]1 + [H] | 5.229
- tert-butyl: CC(C)(C)c1ccn[nH]1 | CC(C)(C)c1[c]cn[nH]1 + [H] | 5.206
- methylsulfonyl: CS(=O)(=O)c1ccn[nH]1 | CS(=O)(=O)c1[c]cn[nH]1 + [H] | 5.278
- ethynyl: C#Cc1ccn[nH]1 | C#Cc1[c]cn[nH]1 + [H] | 5.260
- hydroxy: Oc1ccn[nH]1 | Oc1[c]cn[nH]1 + [H] | 5.244
- methylthio: CSc1ccn[nH]1 | CSc1[c]cn[nH]1 + [H] | 5.229
- hydroxymethyl: OCc1ccn[nH]1 | OCc1[c]cn[nH]1 + [H] | 5.225
- difluoromethyl: FC(F)c1ccn[nH]1 | FC(F)c1[c]cn[nH]1 + [H] | 5.242
- methyl: Cc1ccn[nH]1 | Cc1[c]cn[nH]1 + [H] | 5.222
- dimethylamino: CN(C)c1ccn[nH]1 | CN(C)c1[c]cn[nH]1 + [H] | 5.216
- fluoro: Fc1ccn[nH]1 | Fc1[c]cn[nH]1 + [H] | 5.290
- amino: Nc1ccn[nH]1 | Nc1[c]cn[nH]1 + [H] | 5.230
- 4-methoxyphenyl: COc1ccc(-c2ccn[nH]2)cc1 | COc1ccc(-c2[c]cn[nH]2)cc1 + [H] | 5.218
- methoxycarbonyl: COC(=O)c1ccn[nH]1 | COC(=O)c1[c]cn[nH]1 + [H] | 5.262
- allyl: C=CCc1ccn[nH]1 | C=CCc1[c]cn[nH]1 + [H] | 5.222
- fluoromethyl: FCc1ccn[nH]1 | FCc1[c]cn[nH]1 + [H] | 5.230
- formyl: O=Cc1ccn[nH]1 | O=Cc1[c]cn[nH]1 + [H] | 5.242
- acetyl: CC(=O)c1ccn[nH]1 | CC(=O)c1[c]cn[nH]1 + [H] | 5.225
- cyclopropyl: c1cc(C2CC2)[nH]n1 | [c]1cn[nH]c1C1CC1 + [H] | 5.216
- ethyl: CCc1ccn[nH]1 | CCc1[c]cn[nH]1 + [H] | 5.219
- 4-methylphenyl: Cc1ccc(-c2ccn[nH]2)cc1 | Cc1ccc(-c2[c]cn[nH]2)cc1 + [H] | 5.218
- trifluoromethoxy: FC(F)(F)Oc1ccn[nH]1 | FC(F)(F)Oc1[c]cn[nH]1 + [H] | 5.291
- cyclobutyl: c1cc(C2CCC2)[nH]n1 | [c]1cn[nH]c1C1CCC1 + [H] | 5.211
- dimethylphosphino: CP(C)c1ccn[nH]1 | CP(C)c1[c]cn[nH]1 + [H] | 5.207
- 4-aminophenyl: Nc1ccc(-c2ccn[nH]2)cc1 | Nc1ccc(-c2[c]cn[nH]2)cc1 + [H] | 5.217
- chloromethyl: ClCc1ccn[nH]1 | ClCc1[c]cn[nH]1 + [H] | 5.232
- phenoxy: c1ccc(Oc2ccn[nH]2)cc1 | [c]1cn[nH]c1Oc1ccccc1 + [H] | 5.248
- propargyl: C#CCc1ccn[nH]1 | C#CCc1[c]cn[nH]1 + [H] | 5.224
- 4-pyridyl: c1cc(-c2ccn[nH]2)ccn1 | [c]1cn[nH]c1-c1ccncc1 + [H] | 5.221
- cyano: N#Cc1ccn[nH]1 | N#Cc1[c]cn[nH]1 + [H] | 5.284
- mercapto: Sc1ccn[nH]1 | Sc1[c]cn[nH]1 + [H] | 5.251
- acetamido: CC(=O)Nc1ccn[nH]1 | CC(=O)Nc1[c]cn[nH]1 + [H] | 5.234
- benzyl: c1ccc(Cc2ccn[nH]2)cc1 | [c]1cn[nH]c1Cc1ccccc1 + [H] | 5.220
- isopropyl: CC(C)c1ccn[nH]1 | CC(C)c1[c]cn[nH]1 + [H] | 5.214
- 4-nitrophenyl: O=[N+]([O-])c1ccc(-c2ccn[nH]2)cc1 | O=[N+]([O-])c1ccc(-c2[c]cn[nH]2)cc1 + [H] | 5.222
- isopropenyl: C=C(C)c1ccn[nH]1 | C=C(C)c1[c]cn[nH]1 + [H] | 5.214
- bromo: Brc1ccn[nH]1 | Brc1[c]cn[nH]1 + [H] | 5.274
- 2-thienyl: c1csc(-c2ccn[nH]2)c1 | [c]1cn[nH]c1-c1cccs1 + [H] | 5.232
- nitro: O=[N+]([O-])c1ccn[nH]1 | O=[N+]([O-])c1[c]cn[nH]1 + [H] | 5.314
- propynyl: CC#Cc1ccn[nH]1 | CC#Cc1[c]cn[nH]1 + [H] | 5.253